## Calculated conformers (gas phase, atoms numbered as in the SMILES, hydrogens last, from a machine-learned potential, ±0.1 kcal/mol)

### N#Cc1ccc([C@@H]2N[C@H]2C(F)(F)F)cc1

conformer	shape	ΔE (kcal/mol)
1	C5-C6-C7-N8 -168°; N8-C9-C10-F11 -83°	0.00
2	C5-C6-C7-N8 124°; N8-C9-C10-F11 162°	2.56

### C#CCc1nccc(CC#N)n1

conformer	shape	ΔE (kcal/mol)
1	C2-C3-C4-N5 92°; C7-C8-C9-C10 0°	0.00
2	C2-C3-C4-N5 105°; C7-C8-C9-C10 1°	0.03